**Cube of single atoms of S and Zn, Zn17S2, computed**

Start (Å):
Zn -0.09 0.09 -0.02
Zn 2.38 0.04 0.06
Zn 4.74 -0.01 -0.06
Zn 4.98 2.06 0.09
Zn 4.95 4.47 0.10
Zn 3.08 4.97 -0.00
Zn 0.66 4.92 -0.06
Zn -0.08 3.30 -0.10
Zn -0.02 0.11 3.59
Zn 3.35 0.02 4.98
Zn 4.90 0.78 4.94
Zn 4.90 3.25 4.99
Zn 4.36 5.00 4.88
Zn 1.99 5.01 4.93
Zn -0.04 4.61 4.94
Zn -0.01 2.30 4.99
S 4.87 0.05 2.50
Zn 5.07 4.82 2.33
S -0.08 4.87 2.47

Relaxed: Zn17S2
Energy released: 470 kcal/mol, ±2%

Relaxed positions (Å):
Zn (1.02, 1.84, 0.42); Zn (2.09, -0.26, 1.28); Zn (4.52, -0.15, 2.08); Zn (3.65, 1.81, 0.77); Zn (4.69, 4.20, 0.23); Zn (2.29, 4.04, 1.04); Zn (0.56, 5.97, 2.70); Zn (-0.50, 3.69, 0.53); Zn (0.37, 0.76, 2.79); Zn (2.55, -0.06, 3.86); Zn (4.77, 1.53, 4.43); Zn (5.57, 2.85, 2.23); Zn (4.62, 3.94, 4.34); Zn (2.62, 5.10, 3.43); Zn (0.19, 3.26, 3.12); Zn (2.60, 2.54, 3.33); S (4.77, -0.74, 4.34); Zn (4.92, 5.46, 2.32); S (-1.40, 4.86, 2.30)

Heated to 2200 K, 1.5 ps at each temperature: Zn9S2 and 8 Zn

**Heart of single atoms of H, Na and O, Na6H6O7**

Start (Å):
O (-0.01, 1.92, 0.07); Na (2.30, 4.50, -0.00); O (4.23, 4.44, 0.07); H (5.65, 3.20, 0.01); Na (6.01, 1.40, 0.01); O (5.54, -0.25, 0.05); H (4.32, -1.75, 0.05); Na (3.12, -2.94, -0.03); O (1.57, -4.23, 0.00); H (0.37, -5.74, -0.00); Na (-1.61, -4.31, -0.02); O (-3.05, -3.01, 0.01); H (-4.21, -1.74, 0.03); Na (-5.53, -0.34, -0.04); O (-6.01, 1.40, 0.01); H (-5.60, 3.21, 0.03); Na (-4.21, 4.38, -0.04); O (-2.43, 4.37, 0.06); H (-0.85, 3.57, 0.01)

Relaxed: Na6H6O7
Energy released: 3273 kJ/mol, ±2%

Relaxed positions (Å):
O (1.20, 1.08, -0.22); Na (0.95, 4.26, -0.21); O (3.01, 4.07, -0.18); H (3.69, 4.75, -0.16); Na (3.59, 1.98, -0.16); O (4.07, -0.09, -0.11); H (4.93, -0.49, -0.03); Na (2.23, -1.17, -0.23); O (0.77, -2.77, -0.33); H (1.14, -3.57, -0.69); Na (-1.22, -2.83, 0.39); O (-3.22, -2.46, 1.06); H (-3.49, -3.03, 1.78); Na (-4.57, -0.94, 0.47); O (-4.67, 1.11, -0.12); H (-5.52, 1.51, -0.34); Na (-2.89, 2.21, -0.22); O (-0.75, 2.81, -0.22); H (0.38, 1.68, -0.22)

**Spider of single atoms of C and N, C23N16**

Start (Å):
C (1.43, -0.06, -0.06); C (0.79, 1.05, 0.09); C (-0.37, 1.33, 0.05); C (-0.92, 0.59, 0.03); C (-1.09, -0.45, -0.01); C (-0.27, -1.20, -0.06); C (0.83, -1.08, 0.14); N (2.36, 0.94, 0.62); N (3.35, 1.46, 1.04); N (4.14, 1.81, 0.11); N (5.00, 2.17, -0.81); C (0.99, 2.31, 0.58); C (1.37, 3.42, 1.14); C (1.72, 4.23, 0.02); C (2.05, 4.96, -0.86); N (-0.91, 2.42, 0.65); N (-1.46, 3.28, 0.99); N (-1.77, 4.12, 0.00); N (-2.15, 5.01, -0.90); C (-2.40, 0.96, 0.71); C (-3.43, 1.54, 0.90); C (-4.14, 1.73, 0.15); C (-4.90, 1.92, -0.90); N (-2.35, -1.12, 0.60); N (-3.39, -1.44, 1.09); N (-4.20, -1.69, 0.11); N (-5.02, -2.12, -0.94); C (-0.88, -2.33, 0.66); C (-1.37, -3.42, 0.97); C (-1.74, -4.22, 0.09); C (-2.13, -4.93, -0.94); N (0.99, -2.52, 0.66); N (1.39, -3.47, 1.04); N (1.74, -4.09, 0.09); N (2.12, -5.02, -0.84); C (2.38, -1.04, 0.65); C (3.41, -1.41, 0.95); C (4.31, -1.78, 0.04); C (5.04, -2.08, -0.77)

Relaxed: C23N6 and 5 N2
Energy released: 2157 kcal/mol, ±2%

Heated to 2200 K, 1.5 ps at each temperature: C23 and 8 N2 (nitrogen)

**Wheel of single atoms of Al and O, Al22O5**

Start (Å):
Al 5.50 0.05 -0.02
Al 4.98 1.91 -0.04
Al 4.14 3.49 -0.07
Al 2.78 4.85 0.08
Al 0.90 5.41 0.06
Al -0.91 5.35 -0.05
Al -2.83 4.99 -0.07
Al -4.21 3.51 0.02
Al -5.15 1.74 -0.01
Al -5.57 -0.06 0.05
Al -5.12 -1.80 0.01
Al -4.14 -3.45 -0.03
Al -2.84 -4.87 0.01
Al -1.06 -5.33 0.03
Al 0.91 -5.29 -0.02
Al 2.77 -4.68 0.02
Al 4.16 -3.50 0.04
Al 5.00 -1.90 -0.01
O -3.74 -0.05 0.02
O -2.00 0.02 0.07
O 0.02 0.00 -0.12
O 1.93 -0.09 0.01
O 3.73 0.01 0.13
Al 0.04 -3.76 0.03
Al 0.06 -1.93 -0.01
Al -0.02 1.91 0.08
Al 0.01 3.73 0.02

Relaxed: Al22O5
Energy released: 92.0 eV, ±2%

**Wheel of single atoms of C and N, C13N14**

Start (Å):
N (4.35, -0.10, -0.04); C (4.02, 1.48, 0.00); N (3.19, 2.73, -0.03); C (2.15, 3.84, -0.02); N (0.71, 4.17, 0.03); C (-0.79, 4.21, -0.05); N (-2.20, 3.86, -0.01); C (-3.23, 2.73, 0.03); N (-3.96, 1.52, -0.05); C (-4.43, 0.05, -0.05); N (-4.00, -1.53, -0.02); C (-3.33, -2.55, 0.01); N (-2.14, -3.83, 0.03); C (-0.74, -4.14, 0.01); N (0.71, -4.24, -0.04); C (2.21, -3.85, 0.05); N (3.36, -2.80, -0.01); C (4.00, -1.44, 0.08); N (-2.96, 0.05, 0.04); C (-1.48, 0.01, 0.07); N (-0.07, 0.00, -0.09); C (1.27, 0.04, 0.00); N (2.85, 0.01, -0.03); C (-0.02, -2.90, -0.06); N (-0.05, -1.41, -0.00); C (0.03, 1.42, -0.10); N (-0.09, 2.97, -0.13)

Relaxed: C5N6, 2 C3N3 and C2N2
Energy released: 59.2 eV, ±2%

**Wheel of single atoms of H, Na and O, Na9H9O9**

Start (Å):
O (4.91, 0.04, 0.01); H (4.35, 1.50, 0.07); Na (3.57, 2.97, 0.04); O (2.39, 4.20, 0.07); H (0.86, 4.61, 0.06); Na (-0.75, 4.60, -0.05); O (-2.46, 4.13, 0.01); H (-3.50, 2.89, 0.02); Na (-4.29, 1.55, 0.04); O (-4.91, 0.05, 0.06); H (-4.37, -1.51, 0.05); Na (-3.52, -3.04, -0.07); O (-2.36, -4.11, 0.01); H (-0.77, -4.53, 0.06); Na (0.84, -4.59, -0.02); O (2.43, -4.17, 0.10); H (3.59, -3.06, -0.04); Na (4.48, -1.69, -0.14); O (-3.26, -0.01, 0.06); H (-1.59, -0.06, 0.07); Na (0.04, 0.13, 0.02); O (1.63, -0.01, 0.05); H (3.19, -0.03, -0.05); Na (0.07, -3.23, 0.00); O (0.06, -1.73, 0.04); H (-0.08, 1.65, 0.02); Na (-0.05, 3.29, 0.00)

Relaxed: Na9H9O9
Energy released: 5869 kJ/mol, ±2%

Relaxed positions (Å):
O (3.92, 0.86, -0.19); H (4.79, 0.63, -0.51); Na (2.81, 2.69, -0.12); O (1.89, 4.71, -0.21); H (2.23, 5.10, 0.59); Na (0.67, 6.15, -1.24); O (-1.19, 5.29, -1.07); H (-2.09, 5.32, -1.40); Na (-3.48, 0.91, -0.74); O (-3.48, -2.15, -1.51); H (-3.42, -1.64, -0.63); Na (-1.57, -2.73, 0.16); O (-0.97, -4.76, 0.80); H (-1.57, -5.11, 1.46); Na (0.14, -6.24, -0.37); O (2.04, -5.44, -0.12); H (2.92, -5.57, -0.43); Na (2.23, -0.17, 0.53); O (-2.88, -0.81, 0.57); H (-3.35, -0.93, 1.40); Na (-0.76, 0.33, 0.45); O (0.93, 1.68, 0.91); H (1.04, 2.04, 1.79); Na (1.13, -3.86, 1.01); O (0.48, -1.71, 0.52); H (-1.69, 1.77, -0.93); Na (-0.24, 3.47, -0.24)